Tautomers, calculated (isolated molecules, 298.15 K, machine-learned potential, ±0.6 kcal/mol)

tautomer A: tautomer B; ΔH (A to B) (kcal/mol); ΔG (A to B) (kcal/mol)
CS(=O)(=O)C(=O)C(O)OCC(F)(F)F: CS(=O)(=O)C(O)C(=O)OCC(F)(F)F; -19.6; -19.4
CS(=O)(=O)C(O)=C(O)OCC(F)(F)F: CS(=O)(=O)C(O)C(=O)OCC(F)(F)F; -19.1; -19.4